A molecule relaxed and distorted: calculated positions (pm); atoms in the order of the SMILES, hydrogens last

CC(=O)N[C@H](O)[C@H](O)C[S@@](C)=O

24 zJ higher:
atom  x (pm)  y (pm)  z (pm)
C1    345.4   -132.0  -235.9
C2    250.4   -152.6  -121.1
O3    266.7   -241.8  -38.4
N4    144.6   -68.6   -113.9
C5    58.7    -72.4   2.6
O6    3.0     -199.1  22.0
C7    -55.4   25.1    -18.9
O8    2.2     148.4   -56.1
C9    -138.5  37.6    108.0
S10   -288.9  129.2   69.6
C11   -332.0  171.9   238.0
O12   -243.9  255.6   3.8
H13   443.0   -106.1  -195.3
H14   312.8   -53.8   -304.0
H15   355.4   -225.7  -290.1
H16   140.2   13.7    -171.5
H17   123.1   -39.6   99.1
H18   79.0    -258.8  28.0
H19   -117.6  -15.4   -99.8
H20   -69.4   214.1   -54.8
H21   -82.2   92.4    183.7
H22   -167.6  -60.9   144.8
H23   -349.5  80.4    294.5
H24   -250.7  230.0   280.9
H25   -423.0  231.3   233.9

Relaxed:
atom  x (pm)  y (pm)  z (pm)
C1    345.4   -132.0  -235.9
C2    250.4   -152.6  -121.1
O3    266.7   -241.8  -38.4
N4    144.6   -68.6   -113.9
C5    58.7    -72.4   2.6
O6    3.0     -199.1  22.0
C7    -55.4   25.1    -18.9
O8    2.2     148.4   -56.1
C9    -138.5  37.6    108.0
S10   -288.9  129.2   69.6
C11   -332.0  171.9   238.0
O12   -243.9  255.6   3.8
H13   443.0   -106.1  -195.3
H14   312.8   -53.8   -304.0
H15   355.4   -225.7  -290.1
H16   140.2   13.7    -171.5
H17   117.3   -42.6   90.4
H18   79.0    -258.8  28.0
H19   -117.6  -15.4   -99.8
H20   -69.4   214.1   -54.8
H21   -82.2   92.4    183.7
H22   -167.6  -60.9   144.8
H23   -349.5  80.4    294.5
H24   -250.7  230.0   280.9
H25   -423.0  231.3   233.9